Calculated positions (Å), relaxed molecules. Atoms in the order of the SMILES, hydrogens last

atom	x (Å)	y (Å)	z (Å)
C1	-1.34	-0.10	2.51
C2	-1.39	0.82	1.29
C3	-2.76	0.84	0.75
N4	-3.83	0.82	0.33
C5	-0.38	0.39	0.24
C6	0.95	0.79	0.40
C7	1.92	0.38	-0.49
C8	1.54	-0.44	-1.55
N9	2.57	-0.88	-2.50
O10	3.71	-0.47	-2.34
O11	2.22	-1.65	-3.39
C12	0.23	-0.84	-1.74
C13	-0.73	-0.42	-0.83
H14	-0.33	-0.09	2.93
H15	-1.58	-1.12	2.23
H16	-2.04	0.23	3.28
H17	-1.16	1.84	1.60
H18	1.22	1.43	1.23
H19	2.95	0.68	-0.39
H20	-0.02	-1.47	-2.58
H21	-1.76	-0.71	-0.98

Bonds of each atom but hydrogen, with their lengths:
C1: C2 1.53, H14 1.09, H15 1.08, H16 1.09
C2: C1 1.53, C3 1.47, C5 1.52, H17 1.09
C3: C2 1.47, N4 1.15
N4: C3 1.15
C5: C2 1.52, C6 1.40, C13 1.39
C6: C5 1.40, C7 1.38, H18 1.08
C7: C6 1.38, C8 1.39, H19 1.08
C8: C7 1.39, N9 1.47, C12 1.38
N9: C8 1.47, O10 1.22, O11 1.23
O10: N9 1.22
O11: N9 1.23
C12: C8 1.38, C13 1.39, H20 1.08
C13: C5 1.39, C12 1.39, H21 1.08

Double bond: N9=O10
Triple bond: C3#N4
Aromatic bonds: C5:C6, C5:C13, C6:C7, C7:C8, C8:C12, C12:C13

C2 [C@H]: H17, C3, C5 anticlockwise seen from C1

SMILES: C[C@H](C#N)c1ccc([N+](=O)[O-])cc1

---

atom	x (Å)	y (Å)	z (Å)
Si1	-2.74	0.37	3.22
C2	-1.61	0.03	1.78
C3	-0.62	0.86	1.17
C4	-0.11	0.10	0.17
C5	0.94	0.33	-0.85
C6	2.09	-0.70	-0.98
C7	2.05	-0.47	-2.51
C8	0.61	0.07	-2.34
O9	-0.72	-1.10	0.15
N10	-1.68	-1.14	1.17
H11	-2.43	1.73	3.70
H12	-2.50	-0.59	4.30
H13	-4.15	0.31	2.80
H14	-0.34	1.86	1.44
H15	1.33	1.33	-0.71
H16	3.02	-0.48	-0.45
H17	1.75	-1.69	-0.72
H18	2.20	-1.33	-3.15
H19	2.73	0.33	-2.81
H20	0.30	0.92	-2.94
H21	-0.12	-0.73	-2.43

Bonds of each atom but hydrogen, with their lengths:
Si1: C2 1.86, H11 1.48, H12 1.46, H13 1.47
C2: Si1 1.86, C3 1.43, N10 1.32
C3: C2 1.43, C4 1.36, H14 1.07
C4: C3 1.36, C5 1.48, O9 1.35
C5: C4 1.48, C6 1.55, C8 1.55, H15 1.08
C6: C5 1.55, C7 1.55, H16 1.09, H17 1.08
C7: C6 1.55, C8 1.55, H18 1.08, H19 1.09
C8: C5 1.55, C7 1.55, H20 1.09, H21 1.09
O9: C4 1.35, N10 1.40
N10: C2 1.32, O9 1.40

Aromatic bonds: C2:C3, C2:N10, C3:C4, C4:O9, O9:N10

SMILES: [SiH3]c1cc(C2CCC2)on1

---

atom	x (Å)	y (Å)	z (Å)
C1	-1.61	1.29	2.29
P2	-1.01	1.36	0.56
C3	-0.39	3.09	0.56
C4	0.63	0.46	0.78
C5	1.46	0.63	-0.46
C6	1.78	-0.38	-1.27
C7	1.36	-1.79	-1.02
S8	0.33	-2.44	-2.41
C9	-1.15	-1.47	-2.11
O10	0.00	-3.84	-2.05
C11	0.70	-1.99	0.30
C12	0.37	-0.98	1.11
H13	-1.95	0.29	2.54
H14	-2.46	1.96	2.39
H15	-0.84	1.60	3.00
H16	0.30	3.28	1.39
H17	-1.24	3.76	0.65
H18	0.11	3.31	-0.38
H19	1.12	0.96	1.62
H20	1.81	1.62	-0.68
H21	2.38	-0.19	-2.15
H22	2.22	-2.46	-1.11
H23	-0.91	-0.41	-2.18
H24	-1.54	-1.70	-1.12
H25	-1.86	-1.75	-2.88
H26	0.47	-3.01	0.58
H27	-0.10	-1.19	2.06

Bonds of each atom but hydrogen, with their lengths:
C1: P2 1.83, H13 1.09, H14 1.09, H15 1.09
P2: C1 1.83, C3 1.84, C4 1.88
C3: P2 1.84, H16 1.10, H17 1.09, H18 1.09
C4: P2 1.88, C5 1.50, C12 1.50, H19 1.09
C5: C4 1.50, C6 1.33, H20 1.07
C6: C5 1.33, C7 1.49, H21 1.08
C7: C6 1.49, S8 1.85, C11 1.49, H22 1.09
S8: C7 1.85, C9 1.79, O10 1.48
C9: S8 1.79, H23 1.09, H24 1.09, H25 1.08
O10: S8 1.48
C11: C7 1.49, C12 1.34, H26 1.08
C12: C4 1.50, C11 1.34, H27 1.08

Double bonds: C5=C6, S8=O10, C11=C12

C7 [C@H]: H22, S8, C11 anticlockwise seen from C6

SMILES: CP(C)[C@@H]1C=C[C@H]([S@](C)=O)C=C1

---

atom	x (Å)	y (Å)	z (Å)
S1	0.68	-2.49	-2.08
C2	0.60	-1.23	-0.85
C3	1.73	-1.03	-0.05
C4	1.71	-0.06	0.94
C5	0.58	0.73	1.14
C6	-0.55	0.53	0.35
C7	-1.77	1.36	0.55
Br8	-1.76	2.93	-0.62
C9	-0.54	-0.45	-0.64
H10	-0.52	-2.25	-2.62
H11	2.61	-1.63	-0.20
H12	2.59	0.09	1.56
H13	0.57	1.49	1.91
H14	-1.83	1.76	1.56
H15	-2.68	0.83	0.31
H16	-1.42	-0.59	-1.26

Bonds of each atom but hydrogen, with their lengths:
S1: C2 1.76, H10 1.34
C2: S1 1.76, C3 1.40, C9 1.40
C3: C2 1.40, C4 1.39, H11 1.08
C4: C3 1.39, C5 1.39, H12 1.09
C5: C4 1.39, C6 1.39, H13 1.08
C6: C5 1.39, C7 1.49, C9 1.39
C7: C6 1.49, Br8 1.96, H14 1.09, H15 1.08
Br8: C7 1.96
C9: C2 1.40, C6 1.39, H16 1.09

Aromatic bonds: C2:C3, C2:C9, C3:C4, C4:C5, C5:C6, C6:C9

SMILES: Sc1cccc(CBr)c1

---

atom	x (Å)	y (Å)	z (Å)
C1	-2.37	-0.48	-0.32
C2	-1.38	-0.40	0.81
C3	-1.34	-1.31	1.79
Si4	-0.15	-1.30	3.22
C5	-0.44	0.77	0.75
C6	0.46	0.74	-0.46
C7	1.22	-0.39	-0.75
C8	2.06	-0.43	-1.85
C9	2.16	0.68	-2.69
C10	1.40	1.81	-2.42
C11	0.56	1.84	-1.32
H12	-1.85	-0.56	-1.28
H13	-2.98	0.43	-0.36
H14	-3.03	-1.34	-0.21
H15	-2.06	-2.13	1.74
H16	1.26	-1.35	2.75
H17	-0.40	-2.49	4.06
H18	-0.29	-0.09	4.05
H19	-1.03	1.70	0.73
H20	0.17	0.81	1.65
H21	1.15	-1.26	-0.10
H22	2.65	-1.31	-2.06
H23	2.81	0.65	-3.55
H24	1.47	2.67	-3.07
H25	-0.03	2.73	-1.11

Bonds of each atom but hydrogen, with their lengths:
C1: C2 1.50, H12 1.09, H13 1.10, H14 1.09
C2: C1 1.50, C3 1.34, C5 1.50
C3: C2 1.34, Si4 1.86, H15 1.09
Si4: C3 1.86, H16 1.49, H17 1.48, H18 1.47
C5: C2 1.50, C6 1.51, H19 1.10, H20 1.09
C6: C5 1.51, C7 1.39, C11 1.40
C7: C6 1.39, C8 1.38, H21 1.09
C8: C7 1.38, C9 1.40, H22 1.08
C9: C8 1.40, C10 1.39, H23 1.08
C10: C9 1.39, C11 1.38, H24 1.08
C11: C6 1.40, C10 1.38, H25 1.09

Double bond: C2=C3
Aromatic bonds: C6:C7, C6:C11, C7:C8, C8:C9, C9:C10, C10:C11

C2=C3 Z: C5 and Si4 on the same side

SMILES: C/C(=C/[SiH3])Cc1ccccc1

---

atom	x (Å)	y (Å)	z (Å)
O1	0.10	0.35	-0.90
C2	-0.22	-0.46	-0.05
C3	-1.60	-0.93	0.16
C4	-2.62	-0.48	-0.58
C5	-2.55	0.53	-1.69
F6	-3.83	0.71	-2.19
O7	0.63	-1.03	0.80
C8	2.04	-0.72	0.62
B9	2.44	0.73	1.16
O10	1.86	1.85	0.68
O11	3.40	0.90	2.12
H12	-1.76	-1.65	0.94
H13	-3.62	-0.85	-0.38
H14	-2.18	1.49	-1.33
H15	-1.90	0.19	-2.50
H16	2.28	-0.81	-0.44
H17	2.54	-1.52	1.15
H18	1.25	1.64	-0.03
H19	3.75	0.07	2.45

Bonds of each atom but hydrogen, with their lengths:
O1: C2 1.22
C2: O1 1.22, C3 1.47, O7 1.33
C3: C2 1.47, C4 1.34, H12 1.07
C4: C3 1.34, C5 1.50, H13 1.08
C5: C4 1.50, F6 1.39, H14 1.09, H15 1.09
F6: C5 1.39
O7: C2 1.33, C8 1.45
C8: O7 1.45, B9 1.60, H16 1.09, H17 1.08
B9: C8 1.60, O10 1.35, O11 1.37
O10: B9 1.35, H18 0.96
O11: B9 1.37, H19 0.96

Double bonds: O1=C2, C3=C4

C3=C4 Z: C2 and C5 on the same side

SMILES: O=C(/C=C\CF)OCB(O)O

---

atom	x (Å)	y (Å)	z (Å)
N1	1.45	-1.51	-1.25
C2	0.76	-2.08	-0.37
C3	-0.15	-3.28	-0.49
N4	0.25	-4.15	-1.63
O5	0.06	-3.71	-2.75
O6	0.77	-5.22	-1.37
O7	0.70	-1.67	0.91
C8	1.37	-0.41	1.21
C9	0.51	0.76	0.86
C10	0.73	1.50	-0.30
C11	-0.08	2.58	-0.62
C12	-1.13	2.95	0.22
N13	-1.99	4.00	-0.12
C14	-1.35	2.22	1.39
C15	-0.53	1.14	1.70
H16	1.34	-1.97	-2.15
H17	-1.17	-2.95	-0.69
H18	-0.10	-3.89	0.41
H19	1.54	-0.47	2.28
H20	2.32	-0.39	0.68
H21	1.52	1.21	-0.97
H22	0.09	3.14	-1.53
H23	-2.45	4.44	0.66
H24	-1.58	4.68	-0.75
H25	-2.16	2.49	2.05
H26	-0.71	0.59	2.62

Bonds of each atom but hydrogen, with their lengths:
N1: C2 1.26, H16 1.02
C2: N1 1.26, C3 1.51, O7 1.35
C3: C2 1.51, N4 1.49, H17 1.09, H18 1.09
N4: C3 1.49, O5 1.22, O6 1.22
O5: N4 1.22
O6: N4 1.22
O7: C2 1.35, C8 1.46
C8: O7 1.46, C9 1.49, H19 1.09, H20 1.09
C9: C8 1.49, C10 1.39, C15 1.39
C10: C9 1.39, C11 1.39, H21 1.08
C11: C10 1.39, C12 1.39, H22 1.08
C12: C11 1.39, N13 1.40, C14 1.40
N13: C12 1.40, H23 1.01, H24 1.01
C14: C12 1.40, C15 1.39, H25 1.08
C15: C9 1.39, C14 1.39, H26 1.09

Double bonds: N1=C2, N4=O5
Aromatic bonds: C9:C10, C9:C15, C10:C11, C11:C12, C12:C14, C14:C15

SMILES: N=C(C[N+](=O)[O-])OCc1ccc(N)cc1

---

atom	x (Å)	y (Å)	z (Å)
O1	2.38	1.48	2.18
C2	1.55	1.08	1.11
C3	1.20	-0.36	1.33
C4	0.15	-0.99	0.79
C5	-0.89	-0.40	-0.10
C6	-1.01	-0.96	-1.54
C7	-2.54	-0.81	-1.42
C8	-2.37	-0.80	0.11
C9	2.26	1.23	-0.23
Cl10	2.72	2.94	-0.50
H11	2.67	2.38	2.01
H12	0.65	1.70	1.09
H13	1.90	-0.90	1.95
H14	0.03	-2.04	1.01
H15	-0.81	0.69	-0.14
H16	-0.49	-0.43	-2.34
H17	-0.71	-2.01	-1.56
H18	-3.16	-1.59	-1.86
H19	-2.87	0.16	-1.79
H20	-2.43	-1.81	0.52
H21	-3.00	-0.14	0.70
H22	1.61	0.94	-1.05
H23	3.17	0.64	-0.24

Bonds of each atom but hydrogen, with their lengths:
O1: C2 1.41, H11 0.96
C2: O1 1.41, C3 1.50, C9 1.52, H12 1.09
C3: C2 1.50, C4 1.34, H13 1.08
C4: C3 1.34, C5 1.49, H14 1.08
C5: C4 1.49, C6 1.55, C8 1.55, H15 1.09
C6: C5 1.55, C7 1.54, H16 1.09, H17 1.09
C7: C6 1.54, C8 1.54, H18 1.09, H19 1.09
C8: C5 1.55, C7 1.54, H20 1.09, H21 1.09
C9: C2 1.52, Cl10 1.79, H22 1.09, H23 1.08
Cl10: C9 1.79

Double bond: C3=C4

C2 [C@H]: H12, C3, C9 anticlockwise seen from O1
C3=C4 Z: C2 and C5 on the same side

SMILES: O[C@H](/C=C\C1CCC1)CCl